Heats of reaction, calculated (isolated molecules, 298.15 K, machine-learned potential, ±0.04 eV):

reaction: type | reaction enthalpy (eV)
c1ccc2sncc2c1 + chlorine, ClCl = Clc1cccc2sncc12 + hydrogen chloride, Cl: chlorination of the aromatic ring | -1.257
c1ccc2sncc2c1 + nitric acid, O[N+](=O)[O-] = O=[N+]([O-])c1ccc2cnsc2c1 + water, O: nitration of the aromatic ring with nitric acid | -1.263
c1ccc2sncc2c1 + nitric acid, O[N+](=O)[O-] = O=[N+]([O-])c1nsc2ccccc12 + water, O: nitration of the aromatic ring with nitric acid | -1.097
c1ccc2sncc2c1 + chlorine, ClCl = Clc1ccc2cnsc2c1 + hydrogen chloride, Cl: chlorination of the aromatic ring | -1.249
c1cnc(CC2(CCCc3cnncn3)CCCS2)nn1 + methane, C = CCCC1(Cc2nccnn2)CCCS1 + Cc1cnncn1: exchange of groups with methane | 0.171
c1cnc(CC2(CCCc3cnncn3)CCCS2)nn1 + chlorine, ClCl = Clc1cnc(CC2(CCCc3cnncn3)CCCS2)nn1 + hydrogen chloride, Cl: chlorination of the aromatic ring | -1.266
c1cnc(CC2(CCCc3cnncn3)CCCS2)nn1 + methane, C = CC1(CCCc2cnncn2)CCCS1 + Cc1nccnn1: exchange of groups with methane | 0.152
c1cnc(CC2(CCCc3cnncn3)CCCS2)nn1 + chlorine, ClCl = Clc1nncnc1CCCC1(Cc2nccnn2)CCCS1 + hydrogen chloride, Cl: chlorination of the aromatic ring | -1.310